# Computed deprotonation enthalpies (isolated molecules, 298.15 K, machine-learned potential, ±0.5 kcal/mol)

## C=C(C(C)=O)C1CCC1

ion formed: atom | deprotonation enthalpy (kcal/mol)
C=C(C([CH2-])=O)C1CCC1: C | 363.6

## C=C(C(N)=O)C1CCC1

C=C(C([NH-])=O)C1CCC1: N | 356.6